# Enthalpies of homolysis (computed, isolated molecules, 298.15 K, machine-learned potential, ±2 kJ/mol)

## O=CC1CC2CCCC1C2

bond,radicals formed,enthalpy of homolysis (kJ/mol)
C-C,formyl radical ([CH]=O) + [CH]1CC2CCCC1C2,345.1
C-H,O=C[C]1CC2CCCC1C2 + hydrogen atom ([H]),363.3
C-H,O=[C]C1CC2CCCC1C2 + hydrogen atom ([H]),373.7
C-H,O=CC1CC2C[CH]CC1C2 + hydrogen atom ([H]),407.8
C-H,O=CC1[CH]C2CCCC1C2 + hydrogen atom ([H]),411.5
C-H,O=CC1CC2CC[CH]C1C2 + hydrogen atom ([H]),414.2
C-H,O=CC1CC2[CH]CCC1C2 + hydrogen atom ([H]),414.9
C-H,O=CC1CC2[CH]C1CCC2 + hydrogen atom ([H]),425.9
C-H,O=CC1CC2CCC[C]1C2 + hydrogen atom ([H]),429.3
C-H,O=CC1C[C]2CCCC1C2 + hydrogen atom ([H]),430.8

## CS(=O)(=O)c1cccnc1C#N

bond,radicals formed,enthalpy of homolysis (kJ/mol)
C-S,methyl radical ([CH3]) + N#Cc1ncccc1[S](=O)=O,310.9
C-S,C[S](=O)=O + N#Cc1[c]cccn1,332.8
C-H,[CH2]S(=O)(=O)c1cccnc1C#N + hydrogen atom ([H]),436.9
C-H,CS(=O)(=O)c1cc[c]nc1C#N + hydrogen atom ([H]),455.7
C-H,CS(=O)(=O)c1c[c]cnc1C#N + hydrogen atom ([H]),478.5
C-H,CS(=O)(=O)c1[c]ccnc1C#N + hydrogen atom ([H]),483.2
C-C,CS(=O)(=O)c1[c]nccc1 + [C]#N,516.0

## CP(C)CC(=C=O)CCO

bond,radicals formed,enthalpy of homolysis (kJ/mol)
C-P,C[P]C + [CH2]C(=C=O)CCO,262.1
C-P,methyl radical ([CH3]) + C[P]CC(=C=O)CCO,318.8
C-C,[CH2]C(=C=O)CP(C)C + [CH2]O,321.4
C-C,[CH2]P(C)C + O=C=[C]CCO,359.6
C-H,CP(C)[CH]C(=C=O)CCO + hydrogen atom ([H]),369.8
C-C,CP(C)C[C]=C=O + [CH2]CO,372.4
C-H,CP(C)CC(=C=O)[CH]CO + hydrogen atom ([H]),374.0
C-H,CP(C)CC(=C=O)C[CH]O + hydrogen atom ([H]),399.0
C-O,[CH2]CC(=C=O)CP(C)C + hydroxyl radical ([OH]),401.5
C-H,[CH2]P(C)CC(=C=O)CCO + hydrogen atom ([H]),417.1
O-H,CP(C)CC(=C=O)CC[O] + hydrogen atom ([H]),444.8

## CP(C)(=O)C=CCC=O

bond,radicals formed,enthalpy of homolysis (kJ/mol)
C-C,[CH2]C=CP(C)(C)=O + formyl radical ([CH]=O),286.7
C-H,CP(C)(=O)C=C[CH]C=O + hydrogen atom ([H]),335.8
C-P,methyl radical ([CH3]) + C[P](=O)C=CCC=O,357.0
C-H,CP(C)(=O)C=CC[C]=O + hydrogen atom ([H]),374.9
C-C,[CH]=CP(C)(C)=O + [CH2]C=O,391.0
C-P,C[P](C)=O + [CH]=CCC=O,404.7
C-H,[CH2]P(C)(=O)C=CCC=O + hydrogen atom ([H]),430.3
C-H,CP(C)(=O)C=[C]CC=O + hydrogen atom ([H]),441.5
C-H,CP(C)(=O)[C]=CCC=O + hydrogen atom ([H]),444.2